Bonds broken and formed (calculated, isolated molecules, 298.15 K, bond dissociation enthalpies in kJ/mol, ±2 kJ/mol):

C#CCC=NCS + chlorine (ClCl) -> hydrogen chloride (Cl) + C#CC(Cl)C=NCS: ΔH -104.8 kJ/mol
  broken: H-C in C#CCC=NCS 337.1, Cl-Cl in chlorine (ClCl) 242.0
  formed: H-Cl in hydrogen chloride (Cl) 431.1, C-Cl in C#CC(Cl)C=NCS 252.8